Conformers, calculated (isolated molecules, atoms numbered as in the SMILES, hydrogens last, ±0.004 eV):

CO[C@]1(C(=O)[C@H]2CCCCCO2)CCCCCCO1

| conformer | shape | ΔE (eV) |
| --- | --- | --- |
| 1 | C1-O2-C3-C4 -57°; O2-C3-C4-O5 -46°; C3-C4-C6-C7 71° | 0.000 |
| 2 | C1-O2-C3-C4 -54°; O2-C3-C4-O5 -74°; C3-C4-C6-C7 89° | 0.002 |
| 3 | C1-O2-C3-C4 -60°; O2-C3-C4-O5 -28°; C3-C4-C6-C7 -91° | 0.041 |
| 4 | C1-O2-C3-C4 -67°; O2-C3-C4-O5 -17°; C3-C4-C6-C7 -95° | 0.110 |
| 5 | C1-O2-C3-C4 -58°; O2-C3-C4-O5 -52°; C3-C4-C6-C7 161° | 0.188 |

CO[C@]1(C(=O)[C@@H]2CCCCCO2)CCCCCCO1

| conformer | shape | ΔE (eV) |
| --- | --- | --- |
| 1 | C1-O2-C3-C4 -58°; O2-C3-C4-O5 -45°; C3-C4-C6-C7 -79° | 0.000 |
| 2 | C1-O2-C3-C4 -64°; O2-C3-C4-O5 138°; C3-C4-C6-C7 -121° | 0.040 |
| 3 | C1-O2-C3-C4 -180°; O2-C3-C4-O5 -133°; C3-C4-C6-C7 -107° | 0.073 |
| 4 | C1-O2-C3-C4 -58°; O2-C3-C4-O5 -72°; C3-C4-C6-C7 72° | 0.087 |
| 5 | C1-O2-C3-C4 -63°; O2-C3-C4-O5 -28°; C3-C4-C6-C7 174° | 0.133 |

CSC[C@H](C=O)CN

| conformer | shape | ΔE (eV) |
| --- | --- | --- |
| 1 | C1-S2-C3-C4 -97°; S2-C3-C4-C5 -169°; C3-C4-C5-O6 -125°; C3-C4-C7-N8 57°; C4-C7-N8-H18 -169° | 0.000 |
| 2 | C1-S2-C3-C4 62°; S2-C3-C4-C5 174°; C3-C4-C5-O6 14°; C3-C4-C7-N8 59°; C4-C7-N8-H18 -77° | 0.007 |
| 3 | C1-S2-C3-C4 174°; S2-C3-C4-C5 -74°; C3-C4-C5-O6 -134°; C3-C4-C7-N8 58°; C4-C7-N8-H18 -167° | 0.022 |
| 4 | C1-S2-C3-C4 -66°; S2-C3-C4-C5 82°; C3-C4-C5-O6 -134°; C3-C4-C7-N8 -163°; C4-C7-N8-H18 169° | 0.043 |
| 5 | C1-S2-C3-C4 76°; S2-C3-C4-C5 -168°; C3-C4-C5-O6 1°; C3-C4-C7-N8 60°; C4-C7-N8-H18 -166° | 0.043 |

C=Cc1cc(O)c(NCn2ccc(OCC)c2)[nH]1

| conformer | shape | ΔE (eV) |
| --- | --- | --- |
| 1 | C1-C2-C3-C4 0°; C4-C5-O6-H23 175°; C5-C7-N8-C9 -112°; C7-N8-C9-N10 -52°; N8-C9-N10-C11 -64° | 0.000 |
| 2 | C1-C2-C3-C4 175°; C4-C5-O6-H23 19°; C5-C7-N8-C9 -103°; C7-N8-C9-N10 -62°; N8-C9-N10-C11 107° | 0.066 |
| 3 | C1-C2-C3-C4 -179°; C4-C5-O6-H23 22°; C5-C7-N8-C9 -101°; C7-N8-C9-N10 -63°; N8-C9-N10-C11 111° | 0.097 |
| 4 | C1-C2-C3-C4 -2°; C4-C5-O6-H23 17°; C5-C7-N8-C9 -104°; C7-N8-C9-N10 -65°; N8-C9-N10-C11 107° | 0.138 |

Nc1csc2ccc(C(=O)O)cc12

| conformer | shape | ΔE (eV) |
| --- | --- | --- |
| 1 | H14-N1-C2-C3 146°; C7-C8-C9-O10 -179°; C8-C9-O11-H19 -180° | 0.000 |
| 2 | H14-N1-C2-C3 -17°; C7-C8-C9-O10 0°; C8-C9-O11-H19 180° | 0.001 |
| 3 | H14-N1-C2-C3 145°; C7-C8-C9-O10 -160°; C8-C9-O11-H19 7° | 0.259 |

C=CCC(CC=C)=NO

| conformer | shape | ΔE (eV) |
| --- | --- | --- |
| 1 | C1-C2-C3-C4 115°; C2-C3-C4-C5 -94°; C3-C4-C5-C6 -69°; C4-C5-C6-C7 116°; C4-N8-O9-H20 178° | 0.000 |
| 2 | C1-C2-C3-C4 -120°; C2-C3-C4-C5 57°; C3-C4-C5-C6 -104°; C4-C5-C6-C7 117°; C4-N8-O9-H20 178° | 0.017 |
| 3 | C1-C2-C3-C4 -15°; C2-C3-C4-C5 -72°; C3-C4-C5-C6 -94°; C4-C5-C6-C7 115°; C4-N8-O9-H20 178° | 0.023 |
| 4 | C1-C2-C3-C4 114°; C2-C3-C4-C5 -71°; C3-C4-C5-C6 -89°; C4-C5-C6-C7 -115°; C4-N8-O9-H20 -180° | 0.051 |